## Computed bond lengths and angles (gas phase, atoms numbered as in the SMILES, hydrogens last)

### COC(=O)[C@@]1(S)CCCC[C@@H](/C=N\O)C1

bond     length (Å)
C1-O2    1.432
O2-C3    1.343
C3=O4    1.204
C3-C5    1.523
C5-S6    1.833
C5-C7    1.533
C7-C8    1.531
C8-C9    1.528
C9-C10   1.526
C10-C11  1.538
C11-C12  1.506
C12=N13  1.276
N13-O14  1.408
C11-C15  1.537
C15-C5   1.536

angle       value (degrees)
C1-O2-C3    114.4
O2-C3-O4    123.2
O2-C3-C5    111.5
O4-C3-C5    125.4
C3-C5-S6    107.9
C3-C5-C7    109.4
C3-C5-C15   108.5
S6-C5-C7    105.0
S6-C5-C15   111.3
C7-C5-C15   114.4
C5-C7-C8    115.1
C7-C8-C9    113.1
C8-C9-C10   116.1
C9-C10-C11  114.6

### COC(=O)[C@@]1(S)CCCC[C@H](/C=N/O)C1

bond     length (Å)
C1-O2    1.432
O2-C3    1.341
C3=O4    1.205
C3-C5    1.526
C5-S6    1.832
C5-C7    1.536
C7-C8    1.528
C8-C9    1.529
C9-C10   1.525
C10-C11  1.537
C11-C12  1.500
C12=N13  1.272
N13-O14  1.405
C11-C15  1.533
C15-C5   1.531

angle       value (degrees)
C1-O2-C3    114.4
O2-C3-O4    123.1
O2-C3-C5    111.9
O4-C3-C5    125.0
C3-C5-S6    106.9
C3-C5-C7    109.0
C3-C5-C15   110.7
S6-C5-C7    105.9
S6-C5-C15   109.6
C7-C5-C15   114.4
C5-C7-C8    115.3
C7-C8-C9    112.8
C8-C9-C10   116.3
C9-C10-C11  115.5

### COC(=O)[C@@]1(S)CCCC[C@H](/C=N\O)C1

bond     length (Å)
C1-O2    1.429
O2-C3    1.339
C3=O4    1.204
C3-C5    1.527
C5-S6    1.832
C5-C7    1.533
C7-C8    1.529
C8-C9    1.528
C9-C10   1.524
C10-C11  1.531
C11-C12  1.500
C12=N13  1.276
N13-O14  1.408
C11-C15  1.544
C15-C5   1.534

angle       value (degrees)
C1-O2-C3    114.4
O2-C3-O4    123.3
O2-C3-C5    111.7
O4-C3-C5    124.9
C3-C5-S6    108.1
C3-C5-C7    109.2
C3-C5-C15   109.8
S6-C5-C7    105.7
S6-C5-C15   109.8
C7-C5-C15   114.0
C5-C7-C8    115.2
C7-C8-C9    112.8
C8-C9-C10   116.0
C9-C10-C11  115.6

### C#C[C@@H](O)C(=O)OCS(C)(=O)=O

bond    length (Å)
C1#C2   1.204
C2-C3   1.472
C3-O4   1.398
C3-C5   1.524
C5=O6   1.201
C5-O7   1.341
O7-C8   1.420
C8-S9   1.796
S9-C10  1.763
S9=O11  1.432
S9=O12  1.429

angle       value (degrees)
C1-C2-C3    178.1
C2-C3-O4    113.5
C2-C3-C5    107.1
O4-C3-C5    110.0
C3-C5-O6    123.0
C3-C5-O7    111.4
O6-C5-O7    125.5
C5-O7-C8    116.2
O7-C8-S9    111.6
C8-S9-C10   104.2
C8-S9-O11   104.7
C8-S9-O12   108.2
C10-S9-O11  109.2
C10-S9-O12  108.4

### C=C[C@@H](Cc1cnccn1)[C@@H]1C[C@H]2NCSC[C@@H]12

bond     length (Å)
C1=C2    1.332
C2-C3    1.499
C3-C4    1.540
C4-C5    1.499
C5:C6    1.399
C6:N7    1.329
N7:C8    1.336
C8:C9    1.387
C9:N10   1.336
C3-C11   1.523
C11-C12  1.553
C12-C13  1.538
C13-N14  1.459
N14-C15  1.440
C15-S16  1.824
S16-C17  1.810
C17-C18  1.516
N10:C5   1.335
C18-C11  1.545
C18-C13  1.557

angle       value (degrees)
C1-C2-C3    124.8
C2-C3-C4    109.1
C2-C3-C11   110.2
C4-C3-C11   112.3
C3-C4-C5    113.5
C4-C5-C6    121.0
C4-C5-N10   118.3
C6-C5-N10   120.7
C5-C6-N7    123.0
C6-N7-C8    115.7
N7-C8-C9    121.8
C8-C9-N10   122.3
C9-N10-C5   116.5
C3-C11-C12  119.7